Calculated enthalpies of isomers of C9H11N3O4 (isolated molecules, 298.15 K, from a machine-learned potential, ±0.3 kcal/mol)

isomer                      relative enthalpy (kcal/mol)
CCc1ccncc1N(/C=N\O)OC(=O)O  0.5
CCc1ccncc1N(/C=N/O)OC(=O)O  0.0